# Bond dissociation enthalpy by substituent (calculated, gas phase, 298.15 K, ±0.03 eV)

substituent: molecule | product | bond dissociation enthalpy (eV)
- benzyl: N#Cc1cncc(Cc2ccccc2)c1 | N#Cc1[c]c(Cc2ccccc2)cnc1 + [H] | 4.950
- methylsulfonyl: CS(=O)(=O)c1cncc(C#N)c1 | CS(=O)(=O)c1[c]c(C#N)cnc1 + [H] | 5.011
- formyl: N#Cc1cncc(C=O)c1 | N#Cc1[c]c(C=O)cnc1 + [H] | 4.983
- fluoro: N#Cc1cncc(F)c1 | N#Cc1[c]c(F)cnc1 + [H] | 5.064
- nitro: N#Cc1cncc([N+](=O)[O-])c1 | N#Cc1[c]c([N+](=O)[O-])cnc1 + [H] | 5.087
- phenyl: N#Cc1cncc(-c2ccccc2)c1 | N#Cc1[c]c(-c2ccccc2)cnc1 + [H] | 4.940
- methoxy: COc1cncc(C#N)c1 | COc1[c]c(C#N)cnc1 + [H] | 4.948
- methylthio: CSc1cncc(C#N)c1 | CSc1[c]c(C#N)cnc1 + [H] | 4.920
- methyl: Cc1cncc(C#N)c1 | Cc1[c]c(C#N)cnc1 + [H] | 4.926
- bromo: N#Cc1cncc(Br)c1 | N#Cc1[c]c(Br)cnc1 + [H] | 5.002
- ethyl: CCc1cncc(C#N)c1 | CCc1[c]c(C#N)cnc1 + [H] | 4.927
- cyano: N#Cc1cncc(C#N)c1 | N#Cc1[c]c(C#N)cnc1 + [H] | 5.026

- ethyl: CCCC(C)O | CCCC(C)[O] + [H] | 4.597
- hydroperoxy: CC(O)COO | CC([O])COO + [H] | 4.630
- azidocarbonyl: CC(O)CC(=O)N=[N+]=[N-] | CC([O])CC(=O)N=[N+]=[N-] + [H] | 4.709
- nitrooxy: CC(O)CO[N+](=O)[O-] | CC([O])CO[N+](=O)[O-] + [H] | 4.699
- phosphono: CC(O)CP(=O)(O)O | CC([O])CP(=O)(O)O + [H] | 4.657
- cyclopropyl: CC(O)CC1CC1 | CC([O])CC1CC1 + [H] | 4.629
- isopropyl: CC(C)CC(C)O | CC(C)CC(C)[O] + [H] | 4.596
- ethynyl: C#CCC(C)O | C#CCC(C)[O] + [H] | 4.659
- acetyl: CC(=O)CC(C)O | CC(=O)CC(C)[O] + [H] | 4.726
- azido: CC(O)CN=[N+]=[N-] | CC([O])CN=[N+]=[N-] + [H] | 4.664
- dimethylphosphoryl: CC(O)CP(C)(C)=O | CC([O])CP(C)(C)=O + [H] | 4.752
- H: CC(C)O (2-propanol) | CC(C)[O] + [H] | 4.606

- 4-cyanophenyl: C=CCC(OC)(OC)c1ccc(C#N)cc1 | C=CC[C](OC)c1ccc(C#N)cc1 + C[O] | 3.416
- cyano: C=CCC(C#N)(OC)OC | C=CC[C](C#N)OC + C[O] | 3.361
- 4-aminophenyl: C=CCC(OC)(OC)c1ccc(N)cc1 | C=CC[C](OC)c1ccc(N)cc1 + C[O] | 3.527
- trifluoromethoxy: C=CCC(OC)(OC)OC(F)(F)F | C=CC[C](OC)OC(F)(F)F + C[O] | 3.965
- 4-methoxyphenyl: C=CCC(OC)(OC)c1ccc(OC)cc1 | C=CC[C](OC)c1ccc(OC)cc1 + C[O] | 3.535
- H: C=CCC(OC)OC | C=CC[CH]OC + C[O] | 3.858
- hydroxy: C=CCC(O)(OC)OC | C=CC[C](O)OC + C[O] | 4.069
- vinyl: C=CCC(C=C)(OC)OC | C=CC[C](C=C)OC + C[O] | 3.317
- methyl: C=CCC(C)(OC)OC | C=CC[C](C)OC + C[O] | 3.905
- dimethylamino: C=CCC(OC)(OC)N(C)C | C=CC[C](OC)N(C)C + C[O] | 3.803
- cyclopropyl: C=CCC(OC)(OC)C1CC1 | C=CC[C](OC)C1CC1 + C[O] | 3.838
- methoxycarbonyl: C=CCC(OC)(OC)C(=O)OC | C=CC[C](OC)C(=O)OC + C[O] | 3.351